## Conformers (computed, gas phase, atoms numbered as in the SMILES, hydrogens last, from a machine-learned potential, ±0.4 kJ/mol)

### COC[C@H]1C=C(CC(=O)O)C1

conformer: shape | relative energy (kJ/mol)
1: C1-O2-C3-C4 -175°; O2-C3-C4-C5 -45°; C5-C6-C7-C8 99°; C6-C7-C8-O9 162°; C7-C8-O10-H21 5°; hydrogen bond O10-H···O2 1.97 Å | 0.00
2: C1-O2-C3-C4 -178°; O2-C3-C4-C5 71°; C5-C6-C7-C8 120°; C6-C7-C8-O9 -2°; C7-C8-O10-H21 180° | 0.13
3: C1-O2-C3-C4 178°; O2-C3-C4-C5 -171°; C5-C6-C7-C8 119°; C6-C7-C8-O9 -1°; C7-C8-O10-H21 180° | 0.73
4: C1-O2-C3-C4 -180°; O2-C3-C4-C5 71°; C5-C6-C7-C8 -120°; C6-C7-C8-O9 0°; C7-C8-O10-H21 180° | 1.15

### COC[C@H]1C=C(CF)C1

1: C1-O2-C3-C4 180°; O2-C3-C4-C5 -171°; C5-C6-C7-F8 126° | 0.00
2: C1-O2-C3-C4 -179°; O2-C3-C4-C5 -49°; C5-C6-C7-F8 -125° | 2.51
3: C1-O2-C3-C4 -77°; O2-C3-C4-C5 -166°; C5-C6-C7-F8 -122° | 5.25
4: C1-O2-C3-C4 94°; O2-C3-C4-C5 -52°; C5-C6-C7-F8 -123° | 7.68

### COC[C@H]1C=C(OC(C)=O)C1

1: C1-O2-C3-C4 -180°; O2-C3-C4-C5 -171°; C5-C6-O7-C8 1°; C6-O7-C8-C9 -179° | 0.00
2: C1-O2-C3-C4 -179°; O2-C3-C4-C5 71°; C5-C6-O7-C8 1°; C6-O7-C8-C9 -179° | 1.95
3: C1-O2-C3-C4 179°; O2-C3-C4-C5 -52°; C5-C6-O7-C8 0°; C6-O7-C8-C9 179° | 4.59
4: C1-O2-C3-C4 -179°; O2-C3-C4-C5 69°; C5-C6-O7-C8 178°; C6-O7-C8-C9 180° | 5.70
5: C1-O2-C3-C4 180°; O2-C3-C4-C5 -172°; C5-C6-O7-C8 178°; C6-O7-C8-C9 180° | 5.79

### COC[C@H]1C=C(c2ccco2)C1

1: C1-O2-C3-C4 177°; O2-C3-C4-C5 -171°; C5-C6-C7-C8 179° | 0.00
2: C1-O2-C3-C4 -177°; O2-C3-C4-C5 -49°; C5-C6-C7-C8 179° | 3.89
3: C1-O2-C3-C4 178°; O2-C3-C4-C5 -172°; C5-C6-C7-C8 -2° | 4.43
4: C1-O2-C3-C4 -78°; O2-C3-C4-C5 -168°; C5-C6-C7-C8 179° | 4.94